Computed reaction thermochemistry (isolated molecules, 298.15 K, from a machine-learned potential, ±0.8 kcal/mol)

| reaction | type | heat of reaction (kcal/mol) | Gibbs energy of reaction (kcal/mol) |
| --- | --- | --- | --- |
| CC1CC(=O)N(Cc2ccccc2)C1 + ClCl → CC1CC(=O)N(Cc2cccc(Cl)c2)C1 + Cl | chlorination of the aromatic ring | -29.6 | -28.8 |
| CC1CC(=O)N(Cc2ccccc2)C1 + C → CC1CC(=O)N(C)C1 + Cc1ccccc1 | exchange of groups with methane | 4.8 | 1.3 |
| CC1CC(=O)N(Cc2ccccc2)C1 + ClCl → O=C1CC(CCl)CN1Cc1ccccc1 + Cl | chlorination of a saturated carbon | -28.6 | -27.9 |
| CC1CC(=O)N(Cc2ccccc2)C1 + ClCl → CC1CC(=O)N(Cc2ccc(Cl)cc2)C1 + Cl | chlorination of the aromatic ring | -29.5 | -28.8 |
| CC1CC(=O)N(O)C1 + ClCl → CC1(Cl)CC(=O)N(O)C1 + Cl | chlorination of a saturated carbon | -30.0 | -29.2 |
| CC1CC(=O)N(O)C1 + ClCl → CC1CN(O)C(=O)C1Cl + Cl | chlorination of a saturated carbon | -26.4 | -26.0 |